Computed tautomers (gas phase, 298.15 K, machine-learned potential, ±1.7 kJ/mol)

tautomer A,tautomer B,ΔH (A to B) (kJ/mol),ΔG (A to B) (kJ/mol)
ON=CCc1ccco1,O=NCCc1ccco1,62,61